Geometry, calculated (gas phase, Å, at the energy minimum):

CO[C@@H]1COS[C@H]1Cc1cc(Cc2ncno2)c(C(=O)O)cn1, C14H15N3O5S

Rotational constants (GHz): 0.515, 0.106, 0.097

38
CO[C@@H]1COS[C@H]1Cc1cc(Cc2ncno2)c(C(=O)O)cn1 C14H15N3O5S
C 4.1402 -3.2612 -0.5759
O 4.6724 -1.9951 -0.2446
C 3.9232 -0.9343 -0.7824
C 4.7795 0.3328 -0.6585
O 3.9279 1.4101 -0.2745
S 2.9564 0.8083 0.9434
C 2.5949 -0.6708 -0.0310
C 1.4218 -0.4617 -0.9902
C 0.1267 -0.3219 -0.2501
C -0.5357 0.8990 -0.1617
C -1.7200 1.0079 0.5528
C -2.4075 2.3436 0.6278
C -3.7036 2.3545 -0.1044
N -4.1505 1.5039 -0.9736
C -5.3645 2.0592 -1.2978
N -5.6512 3.1699 -0.6869
O -4.5264 3.3779 0.1250
C -2.2022 -0.1558 1.1675
C -3.4545 -0.1578 1.9573
O -4.1180 0.8167 2.2168
O -3.8000 -1.3879 2.3839
C -1.4660 -1.3338 1.0292
N -0.3281 -1.4305 0.3456
H 3.1428 -3.4056 -0.1528
H 4.8123 -4.0058 -0.1617
H 4.0833 -3.3869 -1.6611
H 3.6909 -1.1504 -1.8327
H 5.2500 0.6224 -1.5944
H 5.5333 0.1500 0.1094
H 2.3790 -1.4917 0.6516
H 1.6116 0.4193 -1.6048
H 1.3516 -1.3315 -1.6479
H -0.1171 1.7672 -0.6519
H -2.6068 2.6263 1.6592
H -1.7580 3.1023 0.1892
H -6.0494 1.6230 -2.0036
H -4.6178 -1.2726 2.8835
H -1.8204 -2.2390 1.5004

CC(C)(C)[C@@H]1CNC[C@@H](CN)C1, C10H22N2

Rotational constants (GHz): 1.608, 0.549, 0.491

34
CC(C)(C)[C@@H]1CNC[C@@H](CN)C1 C10H22N2
C -2.3992 -0.5386 1.7446
C -1.7934 0.3883 0.6872
C -2.6790 0.3115 -0.5585
C -1.8197 1.8214 1.2208
C -0.3617 -0.0902 0.3369
C 0.5824 -0.1646 1.5448
N 1.9194 -0.6578 1.2343
C 2.5573 0.1005 0.1667
C 1.7144 0.2126 -1.1055
C 1.6438 -1.1062 -1.8689
N 2.9714 -1.4993 -2.3375
C 0.3208 0.7410 -0.7549
H -2.3398 -1.5821 1.4286
H -3.4511 -0.2941 1.8988
H -1.8968 -0.4454 2.7064
H -2.3694 1.0212 -1.3243
H -2.6538 -0.6903 -0.9916
H -3.7135 0.5392 -0.2975
H -1.4464 2.5340 0.4858
H -1.2274 1.9254 2.1298
H -2.8456 2.1043 1.4621
H -0.4799 -1.1151 -0.0387
H 0.1682 -0.8009 2.3251
H 0.7018 0.8355 1.9726
H 1.8728 -1.6361 0.9792
H 3.5176 -0.3579 -0.0611
H 2.7488 1.1063 0.5518
H 2.1981 0.9401 -1.7685
H 1.2791 -1.8998 -1.2143
H 0.9080 -1.0039 -2.6766
H 2.9366 -2.4032 -2.7881
H 3.3029 -0.8418 -3.0319
H -0.2914 0.7755 -1.6575
H 0.4247 1.7704 -0.4002

CC(C)(C)[C@@H]1CNC[C@H](CN)C1, C10H22N2

Rotational constants (GHz): 1.677, 0.513, 0.442

34
CC(C)(C)[C@@H]1CNC[C@H](CN)C1 C10H22N2
C 3.2234 0.0969 0.1779
C 1.9388 -0.6757 -0.1328
C 2.0629 -1.2251 -1.5557
C 1.8290 -1.8532 0.8374
C 0.7249 0.2824 -0.0515
C 0.5502 0.9389 1.3173
N -0.5302 1.9161 1.2590
C -1.8112 1.2815 0.9849
C -1.7626 0.6368 -0.3907
C -3.0757 -0.0429 -0.7438
N -4.1743 0.9224 -0.7740
C -0.6059 -0.3581 -0.4559
H 3.3128 0.9756 -0.4633
H 3.2616 0.4268 1.2151
H 4.0934 -0.5379 0.0038
H 1.2381 -1.8890 -1.8109
H 2.0872 -0.4140 -2.2859
H 2.9873 -1.7957 -1.6555
H 1.8104 -1.5215 1.8752
H 0.9351 -2.4482 0.6519
H 2.6928 -2.5090 0.7159
H 0.9243 1.0963 -0.7588
H 1.4587 1.4609 1.6129
H 0.3499 0.1576 2.0677
H -0.5776 2.4217 2.1325
H -2.0532 0.4974 1.7237
H -2.6011 2.0282 1.0235
H -1.5742 1.4341 -1.1193
H -3.3072 -0.7888 0.0204
H -2.9463 -0.5836 -1.6898
H -4.0346 1.5778 -1.5326
H -5.0516 0.4550 -0.9559
H -0.5449 -0.7730 -1.4631
H -0.8304 -1.1908 0.2205